Bond dissociation enthalpy by substituent (computed, gas phase, 298.15 K, from a machine-learned potential, ±2 kJ/mol)

substituent: molecule; product; bond dissociation enthalpy (kJ/mol)
- amino: C=CCOC(=O)CN; [CH]=C + [CH2]OC(=O)CN; 415.9
- tert-butyl: C=CCOC(=O)CC(C)(C)C; [CH]=C + [CH2]OC(=O)CC(C)(C)C; 416.0
- methoxymethyl: C=CCOC(=O)CCOC; [CH]=C + [CH2]OC(=O)CCOC; 416.2
- trimethylsilyl: C=CCOC(=O)C[Si](C)(C)C; [CH]=C + [CH2]OC(=O)C[Si](C)(C)C; 416.4
- hydroxymethyl: C=CCOC(=O)CCO; [CH]=C + [CH2]OC(=O)CCO; 416.8
- fluoro: C=CCOC(=O)CF; [CH]=C + [CH2]OC(=O)CF; 417.9
- hydroxy: C=CCOC(=O)CO; [CH]=C + [CH2]OC(=O)CO; 418.5
- trifluoromethoxy: C=CCOC(=O)COC(F)(F)F; [CH]=C + [CH2]OC(=O)COC(F)(F)F; 419.2
- 4-methylphenyl: C=CCOC(=O)Cc1ccc(C)cc1; [CH]=C + [CH2]OC(=O)Cc1ccc(C)cc1; 420.0
- 2-thienyl: C=CCOC(=O)Cc1cccs1; [CH]=C + [CH2]OC(=O)Cc1cccs1; 420.2
- phenoxy: C=CCOC(=O)COc1ccccc1; [CH]=C + [CH2]OC(=O)COc1ccccc1; 420.5
- methylsulfonyl: C=CCOC(=O)CS(C)(=O)=O; [CH]=C + [CH2]OC(=O)CS(C)(=O)=O; 422.3